Electron affinities of radicals (computed, isolated molecules, 298.15 K, machine-learned potential, ±0.6 kcal/mol):

radical: anion | electron affinity (kcal/mol)
[O]B(O)c1noc(C(=O)N(c2cnsc2)C(F)(F)F)n1: O=C(c1nc(B([O-])O)no1)N(c1cnsc1)C(F)(F)F | 89.7
O=C(c1nc([S])nc2snnc12)C(O)c1ccncn1: O=C(c1nc([S-])nc2snnc12)C(O)c1ccncn1 | 89.4
O=C([C](O)c1ccncn1)c1nc(S)nc2snnc12: O=C(c1nc(S)nc2snnc12)[C-](O)c1ccncn1 | 67.1
[O]C(C(=O)c1nc(S)nc2snnc12)c1ccncn1: O=C(c1nc(S)nc2snnc12)C([O-])c1ccncn1 | 83.8
[O]N=C(C=O)c1cc(CCO)ncn1: O=CC(=N[O-])c1cc(CCO)ncn1 | 64.8
[O]CCc1cc(C(C=O)=NO)ncn1: O=CC(=NO)c1cc(CC[O-])ncn1 | 60.7
O=C[C](Cl)C(c1[nH]cc2ccccc12)C1CCCCC1: O=C[C-](Cl)C(c1[nH]cc2ccccc12)C1CCCCC1 | 63.7
O=CC(Cl)C(C1=c2ccccc2=C[N]1)C1CCCCC1: O=CC(Cl)C(c1[n-]cc2ccccc12)C1CCCCC1 | 54.1
O=C[C](O)c1cc(NC(=O)C2CC2)c(Cl)[nH]1: O=C[C-](O)c1cc(NC(=O)C2CC2)c(Cl)[nH]1 | 38.1
[O]C(C=O)c1cc(NC(=O)C2CC2)c(Cl)[nH]1: O=CC([O-])c1cc(NC(=O)C2CC2)c(Cl)[nH]1 | 77.0
O=CC(O)c1cc([N]C(=O)C2CC2)c(Cl)[nH]1: O=CC(O)c1cc([N-]C(=O)C2CC2)c(Cl)[nH]1 | 59.7
O=CC(O)c1cc(NC(=O)[C]2CC2)c(Cl)[nH]1: O=CC(O)c1cc(NC(=O)[C-]2CC2)c(Cl)[nH]1 | 44.2
O=CC(O)C1=CC(NC(=O)C2CC2)=C(Cl)[N]1: O=CC(O)c1cc(NC(=O)C2CC2)c(Cl)[n-]1 | 66.1